**Computed geometry (isolated molecules, Å, at the energy minimum)**

N#CCOC=O, C3H3NO2

Rotational constants (GHz): 7.578, 2.647, 2.227

9
N#CCOC=O C3H3NO2
H -1.36 -0.26 0.34
C 0.17 0.65 1.44
O 0.33 -1.80 -0.41
C -0.66 0.56 0.23
H 1.18 -0.91 -2.03
C 0.58 -0.87 -1.13
O 0.14 0.39 -0.93
H -1.19 1.50 0.09
N 0.82 0.74 2.39

N#C[C@@H]1CCC=C[C@H]1c1ccc([N+](=O)[O-])cc1, C13H12N2O2

Rotational constants (GHz): 1.066, 0.245, 0.216

29
N#C[C@@H]1CCC=C[C@H]1c1ccc([N+](=O)[O-])cc1 C13H12N2O2
C -0.22 -2.17 2.23
C -1.09 2.68 -1.28
O 1.13 -3.83 3.88
C -0.29 2.50 -2.56
H -0.77 3.03 -3.38
H 0.70 2.96 -2.45
H 0.48 1.85 -0.07
C -1.24 1.95 1.07
H 1.79 -0.50 -0.63
H -2.15 2.46 -1.47
C -0.59 1.70 -0.21
C 1.88 -1.81 1.06
C -0.38 0.05 -2.08
C -0.83 0.24 -0.65
C -0.14 -0.71 0.29
H -1.90 0.05 -0.59
C -0.13 1.06 -2.92
H -0.76 -2.64 3.03
H -1.91 -1.12 1.44
H -1.03 3.70 -0.92
C -0.85 -1.32 1.33
O 3.02 -3.46 2.88
H 0.21 0.82 -3.92
C 1.14 -2.40 2.08
C 1.23 -0.97 0.17
N 1.81 -3.30 3.02
H 2.94 -2.01 0.99
H -0.27 -0.97 -2.41
N -1.79 2.14 2.07

FC(F)CC=C=Cc1cccs1, C9H8F2S

Rotational constants (GHz): 1.798, 0.343, 0.311

20
FC(F)CC=C=Cc1cccs1 C9H8F2S
H 3.06 -2.32 -3.11
F -1.97 3.23 1.34
C -2.14 0.91 1.67
C 0.04 -0.22 1.37
H -2.65 1.09 2.62
C 0.74 -1.19 0.82
H -2.56 0.02 1.21
H 0.90 -2.11 1.36
C 2.48 -1.70 -2.45
C 2.05 -2.09 -1.15
C -2.43 2.08 0.77
C -0.66 0.76 1.88
H -1.98 1.99 -0.22
H 2.27 -3.04 -0.70
H -0.15 1.52 2.46
C 1.32 -1.11 -0.52
S 1.16 0.28 -1.51
C 2.06 -0.44 -2.78
F -3.77 2.23 0.62
H 2.24 0.10 -3.69